**Computed geometry of C[C@H]1CCNCO1, C5H11NO (gas phase, Å, at the energy minimum)**

18
C[C@H]1CCNCO1
C -0.2458 -1.4917 1.7109
C -0.3641 -0.3535 0.7273
C 0.9652 0.3353 0.4497
C 0.7930 1.3684 -0.6596
N 0.1283 0.8090 -1.8343
C -1.0768 0.1275 -1.4548
O -0.8941 -0.8900 -0.4801
H 0.1390 -1.1306 2.6642
H 0.4366 -2.2467 1.3224
H -1.2164 -1.9548 1.8755
H -1.0738 0.3959 1.1089
H 1.6902 -0.4226 0.1418
H 1.3371 0.8053 1.3629
H 0.1747 2.1942 -0.2976
H 1.7502 1.7902 -0.9618
H 0.7464 0.1520 -2.2940
H -1.7760 0.8740 -1.0614
H -1.5137 -0.3619 -2.3201

Rotational constants (GHz): 4.675, 2.376, 1.730